**Bond dissociation enthalpy by substituent (computed, gas phase, 298.15 K, ±0.5 kcal/mol)**

substituent: molecule, product, bond dissociation enthalpy (kcal/mol)
amino: Nc1cc(C=O)[nH]n1, NC1=N[N]C(C=O)=C1 + [H], 94.0
methoxy: COc1cc(C=O)[nH]n1, COC1=N[N]C(C=O)=C1 + [H], 99.7
acetamido: CC(=O)Nc1cc(C=O)[nH]n1, CC(=O)NC1=N[N]C(C=O)=C1 + [H], 100.2
hydroxy: O=Cc1cc(O)n[nH]1, O=CC1=CC(O)=N[N]1 + [H], 100.7
4-methylphenyl: Cc1ccc(-c2cc(C=O)[nH]n2)cc1, Cc1ccc(C2=N[N]C(C=O)=C2)cc1 + [H], 101.5
tert-butyl: CC(C)(C)c1cc(C=O)[nH]n1, CC(C)(C)C1=N[N]C(C=O)=C1 + [H], 107.0
chloro: O=Cc1cc(Cl)n[nH]1, O=CC1=CC(Cl)=N[N]1 + [H], 107.1
fluoro: O=Cc1cc(F)n[nH]1, O=CC1=CC(F)=N[N]1 + [H], 107.5
benzyl: O=Cc1cc(Cc2ccccc2)n[nH]1, O=CC1=CC(Cc2ccccc2)=N[N]1 + [H], 108.1
hydroxymethyl: O=Cc1cc(CO)n[nH]1, O=CC1=CC(CO)=N[N]1 + [H], 108.5
aminomethyl: NCc1cc(C=O)[nH]n1, NCC1=N[N]C(C=O)=C1 + [H], 109.1
cyanomethyl: N#CCc1cc(C=O)[nH]n1, N#CCC1=N[N]C(C=O)=C1 + [H], 110.0
carbamoyl: NC(=O)c1cc(C=O)[nH]n1, NC(=O)C1=N[N]C(C=O)=C1 + [H], 111.7
H: O=Cc1ccn[nH]1, O=CC1=CC=N[N]1 + [H], 111.9
methylsulfonyl: CS(=O)(=O)c1cc(C=O)[nH]n1, CS(=O)(=O)C1=N[N]C(C=O)=C1 + [H], 113.4
methoxycarbonyl: COC(=O)c1cc(C=O)[nH]n1, COC(=O)C1=N[N]C(C=O)=C1 + [H], 113.8
trifluoromethyl: O=Cc1cc(C(F)(F)F)n[nH]1, O=CC1=CC(C(F)(F)F)=N[N]1 + [H], 114.6